**Proton affinities (calculated, gas phase, 298.15 K, ±0.4 kcal/mol)**

CN(C)C(=O)CCCl

ion formed: atom; proton affinity (kcal/mol)
- CN(C)C(=[OH+])CCCl: O; 217.8

CN(C)C(=O)CCO

- CN(C)C(=[OH+])CCO: O; 224.2

CN(C)C(=O)CCl

- CN(C)C(=[OH+])CCl: O; 214.8

CN(C)C(=O)CN

- CN(C)C(=[OH+])CN: O; 227.8
- CN(C)C(=O)C[NH3+]: N; 226.2